## Calculated electron affinities of radicals (gas phase, 298.15 K, machine-learned potential, ±2 kJ/mol)

radical                                 anion                                    electron affinity (kJ/mol)
COc1cc(S)cc(C[O])c1                     COc1cc(S)cc(C[O-])c1                     226
[CH2]S(=O)(=O)c1cc(S)cc(C2CC2)c1        [CH2-]S(=O)(=O)c1cc(S)cc(C2CC2)c1        239
COc1cc([S])cc(CO)c1                     COc1cc([S-])cc(CO)c1                     245
[CH2]S(=O)(=O)c1cc(OC)cc(S(C)(=O)=O)c1  [CH2-]S(=O)(=O)c1cc(OC)cc(S(C)(=O)=O)c1  265
CS(=O)(=O)c1cc([S])cc(C2CC2)c1          CS(=O)(=O)c1cc([S-])cc(C2CC2)c1          276
[CH2]S(=O)(=O)c1cc(Br)cc(S(C)(=O)=O)c1  [CH2-]S(=O)(=O)c1cc(Br)cc(S(C)(=O)=O)c1  283